Calculated proton affinities (gas phase, 298.15 K, machine-learned potential, ±0.02 eV)

CC(C)CC=Cc1cccc(N(C)C)c1

{"ion_formed": "CC(C)CC=Cc1cccc([NH+](C)C)c1", "atom": "N", "proton_affinity_ev": 9.882}

CC(C)c1cccc(NCF)c1

{"ion_formed": "CC(C)c1cccc([NH2+]CF)c1", "atom": "N", "proton_affinity_ev": 9.071}

CS(=O)(=O)C1CC(CO)CO1

{"ion_formed": "CS(=O)(=[OH+])C1CC(CO)CO1", "atom": "O", "proton_affinity_ev": 9.144}
{"ion_formed": "CS(=O)(=O)C1CC(CO)C[OH+]1", "atom": "O", "proton_affinity_ev": 8.587}

CP(C)CC(=O)Br

{"ion_formed": "C[PH+](C)CC(=O)Br", "atom": "P", "proton_affinity_ev": 9.489}
{"ion_formed": "CP(C)CC(=[OH+])Br", "atom": "O", "proton_affinity_ev": 8.144}